Computed enthalpies of isomers (gas phase, 298.15 K):

C11H13NO2 (±0.6 kcal/mol)

isomer,ΔH relative to the lowest isomer listed (kcal/mol)
C=CCNC(=O)c1cccc(CO)c1,23.6
CC(=O)CNC(=O)c1cccc(C)c1,0.0
O=C(NCO)c1cccc(C2CC2)c1,23.2

C9H14O (±0.2 kcal/mol)

isomer,ΔH relative to the lowest isomer listed (kcal/mol)
O=C[C@@H]1CCC[C@H]1C1CC1,0.0
O=C[C@@H]1CCC[C@@H]1C1CC1,1.4

C9H12NOPS (±0.6 kcal/mol)

isomer,ΔH relative to the lowest isomer listed (kcal/mol)
CC(=O)Sc1cccc(P(C)C)n1,0.0
CP(C)/C=N/C(=O)Cc1cccs1,14.0

C5H13NO2SSi (±0.5 kcal/mol)

isomer,ΔH relative to the lowest isomer listed (kcal/mol)
CN(/C=C/S(C)(=O)=O)C[SiH3],86.8
CN(C[SiH3])C(=O)C[S@@](C)=O,75.2
CSN(C(=O)O)[Si](C)(C)C,0.0
CN(C[S@@](C)=O)C(=O)C[SiH3],70.8
C[Si](C)(C)[C@@H](NS)C(=O)O,26.0
C[Si](C)(C)N[C@@H](S)C(=O)O,2.6

C9H16N2Si (±0.5 kcal/mol)

isomer,ΔH relative to the lowest isomer listed (kcal/mol)
C[Si](C)(C)c1ccccc1NN,27.8
CCc1ccnc([Si](C)(C)C)n1,7.8
C[Si](C)(C)c1cc(CN)ccn1,12.0
Cc1cc(N)cc([Si](C)(C)C)n1,0.0
C=C(C)c1cc([Si](C)(C)C)n[nH]1,24.6
C#CCC[C@@](N)(C#N)[Si](C)(C)C,53.4

C17H24N2O2S (±0.9 kcal/mol)

isomer,ΔH relative to the lowest isomer listed (kcal/mol)
NS(=O)(=O)/C(=C/c1ccnc2c1CCCC2)C1CCCCC1,8.8
Cc1ccc(C(=O)O)cc1/C=N/[C@@H]1CCS[C@@H](CN)[C@H](C)C1,0.0
COC(=O)c1cc(CC[C@@]23CCCCN[C@@H]2SCC3)ccn1,7.7
CC(C)(CNC(=O)N[C@@]12CCCCO[C@@H]1S2)c1ccccc1,5.9
C(=N\c1csc2c1OCCCCC2)/[C@@H]1C[C@@H]2CNCO[C@@H]2C1,43.1